Calculated positions (nm) and forces (kJ/mol/nm, ±9), distorted molecules. Atoms in the order of the SMILES, hydrogens last

# O=C/C=C\C(=O)O

Energy above the relaxed shape: 160.5 kJ/mol

atom x y z Fx Fy Fz
O1 -0.0475 -0.1332 0.2756 8 1369 354
C2 -0.0336 -0.0509 0.1874 -137 -5476 -2553
C3 -0.0198 -0.1109 0.0433 -28 -3157 2598
C4 0.0224 -0.0472 -0.0627 -1185 -1460 -1642
C5 0.0232 0.0951 -0.0715 1170 4771 746
O6 0.0161 0.1898 0.0127 -170 -3327 -1971
O7 0.0485 0.1207 -0.2007 -110 5078 -1319
H8 -0.0248 0.0496 0.1815 124 3440 1121
H9 -0.0257 -0.2287 0.0338 -139 2468 551
H10 0.0207 -0.1059 -0.1590 556 1035 1056
H11 0.0499 0.2348 -0.2171 -89 -4740 1057

# CC(=O)CCC(=O)SCC(N)=O

Energy above the relaxed shape: 27.6 kJ/mol

atom x y z Fx Fy Fz
C1 -0.0726 -0.2846 -0.1522 1285 382 255
C2 -0.0035 -0.1496 -0.1278 -2086 -1198 -859
O3 0.0776 -0.1334 -0.0421 1277 138 1085
C4 -0.0544 -0.0385 -0.2121 379 617 -1337
C5 0.0112 0.0934 -0.1787 -978 1023 410
C6 -0.0209 0.1336 -0.0346 -1014 -1196 2
O7 -0.1280 0.1035 0.0161 812 580 -221
S8 0.1127 0.2076 0.0493 270 602 191
C9 0.0448 0.2239 0.2159 -1532 -1431 -932
C10 0.0569 0.0985 0.3018 -517 977 2140
N11 0.0962 -0.0166 0.2514 634 -1055 -2625
O12 0.0284 0.1101 0.4211 44 175 -489
H13 -0.1752 -0.2827 -0.1220 -567 199 291
H14 -0.0704 -0.3097 -0.2568 35 -68 -444
H15 -0.0182 -0.3593 -0.0958 -64 -199 71
H16 -0.0360 -0.0608 -0.3193 63 -95 485
H17 -0.1622 -0.0323 -0.2066 -267 -26 326
H18 -0.0301 0.1749 -0.2410 237 -384 76
H19 0.1172 0.0904 -0.1915 681 -37 -180
H20 0.0886 0.3053 0.2663 658 836 483
H21 -0.0651 0.2428 0.2077 845 -101 -73
H22 0.0940 -0.1004 0.3069 -81 258 150
H23 0.1099 -0.0273 0.1491 -112 2 1191

# FC(F)(F)Cc1cccc([SiH3])c1

Energy above the relaxed shape: 228.0 kJ/mol

atom x y z Fx Fy Fz
F1 0.0128 0.3344 -0.0687 -264 -1900 128
C2 -0.0006 0.2395 -0.1699 6128 4953 -209
F3 0.1293 0.1909 -0.1955 -1384 -8 940
F4 -0.0162 0.3218 -0.2716 -1480 -367 -1439
C5 -0.0902 0.1363 -0.1479 -5431 -774 -1988
C6 -0.0642 0.0544 -0.0346 1970 -3395 5567
C7 -0.1142 0.0905 0.1052 -1067 3483 -7178
C8 -0.0954 0.0144 0.2056 4171 -5439 2777
C9 -0.0009 -0.1027 0.1927 -3450 2269 1048
C10 0.0412 -0.1432 0.0730 2315 -1570 -1133
Si11 0.1517 -0.2949 0.0504 263 367 2238
C12 0.0236 -0.0654 -0.0381 -3838 4525 -1346
H13 -0.0949 0.0763 -0.2427 90 478 741
H14 -0.1965 0.1887 -0.1400 1920 -1048 -96
H15 -0.1751 0.1833 0.1106 369 -720 29
H16 -0.1250 0.0299 0.3038 -841 644 1351
H17 0.0079 -0.1668 0.2760 275 -425 969
H18 0.2969 -0.2600 0.0854 -847 -276 -76
H19 0.1529 -0.3380 -0.0841 -174 -431 -1171
H20 0.0937 -0.3983 0.1470 531 371 -598
H21 0.0500 -0.0866 -0.1386 744 -739 -552

# CC(=O)C/C(O)=C\O

Energy above the relaxed shape: 748.5 kJ/mol

atom x y z Fx Fy Fz
C1 -0.1123 0.1588 0.1275 7734 -1854 209
C2 -0.0976 0.0376 0.0528 -7042 -1756 -6304
O3 -0.1978 0.0209 -0.0344 3494 27 2274
C4 0.0045 -0.0744 0.0390 -21702 -3940 21518
C5 0.0987 -0.0623 -0.0217 19427 1059 -21907
O6 0.2098 -0.0031 0.0227 529 479 2090
C7 0.0803 -0.0908 -0.1747 1898 2141 8403
O8 -0.0328 -0.1320 -0.2155 -3777 -674 -1368
H9 0.0063 0.1858 0.1074 -2272 435 1062
H10 -0.1688 0.2354 0.0993 -2624 2344 -1374
H11 -0.1135 0.1266 0.2255 -159 135 2441
H12 0.0366 -0.0842 0.1554 97 549 -1278
H13 -0.0523 -0.1738 0.0650 321 1211 -1917
H14 0.2650 0.0141 -0.0497 1250 367 -1331
H15 0.1661 -0.0787 -0.2294 1447 -167 -2097
H16 -0.1124 -0.0944 -0.1645 1379 -360 -421

# COCCC(=S)OCC(C)=O

Energy above the relaxed shape: 79.8 kJ/mol

atom x y z Fx Fy Fz
C1 -0.2867 -0.2306 0.1457 -2521 -5784 3462
O2 -0.2416 -0.1360 0.0795 4054 7745 -6410
C3 -0.1944 -0.1647 -0.0578 -626 -735 1296
C4 -0.1265 -0.0472 -0.1246 -237 198 662
C5 -0.0003 -0.0071 -0.0532 112 38 27
S6 0.1217 -0.1091 -0.0167 -46 19 -15
O7 -0.0025 0.1232 -0.0253 -21 -10 -1
C8 0.1118 0.1780 0.0379 -3 -8 -9
C9 0.2295 0.1909 -0.0578 15 -7 -55
C10 0.3624 0.2130 0.0087 16 36 -12
O11 0.2145 0.1857 -0.1774 -3 -1 45
H12 -0.3173 -0.1911 0.2420 -190 -299 336
H13 -0.2106 -0.3077 0.1607 -57 -615 353
H14 -0.3731 -0.2758 0.0962 -400 -532 222
H15 -0.1246 -0.2487 -0.0502 -34 21 -33
H16 -0.2810 -0.1965 -0.1170 9 28 78
H17 -0.1001 -0.0741 -0.2269 -77 -107 62
H18 -0.1940 0.0382 -0.1273 30 33 -38
H19 0.1400 0.1181 0.1244 2 -1 11
H20 0.0822 0.2777 0.0703 -3 11 4
H21 0.3547 0.2889 0.0866 3 -12 -5
H22 0.4365 0.2422 -0.0651 -22 -5 12
H23 0.3929 0.1197 0.0563 0 -14 9

# C=C/C=C(\C(=O)CCl)c1ccco1

Energy above the relaxed shape: 138.3 kJ/mol

atom x y z Fx Fy Fz
C1 0.2895 -0.2296 0.1283 610 -669 -73
C2 0.1828 -0.1965 0.0563 1730 -2982 -370
C3 0.1155 -0.0835 0.0744 -5254 5779 -351
C4 -0.0067 -0.0373 0.0053 5079 -3146 1961
C5 -0.0619 -0.1257 -0.0943 -1458 -830 -2050
O6 -0.0702 -0.2472 -0.0916 593 -114 945
C7 -0.1234 -0.0649 -0.2190 1196 484 -258
Cl8 -0.0159 0.0538 -0.2968 307 240 -98
C9 -0.0525 0.0913 0.0264 -2972 1988 576
C10 -0.0062 0.2114 0.0712 4284 -1550 -376
C11 -0.1099 0.3001 0.0787 596 4426 1516
C12 -0.2227 0.2417 0.0495 -2406 -3977 -1597
O13 -0.1917 0.1030 0.0130 20 2177 551
H14 0.3261 -0.1680 0.2041 448 1008 1069
H15 0.3448 -0.3196 0.1129 46 -451 -192
H16 0.1498 -0.2661 -0.0141 -548 -850 -1107
H17 0.1498 -0.0093 0.1484 68 -459 -311
H18 -0.1490 -0.1344 -0.2957 74 -816 -39
H19 -0.2078 -0.0106 -0.1927 -1539 893 518
H20 0.1048 0.2300 0.0851 -1698 -26 -98
H21 -0.0988 0.4074 0.1084 -204 -1204 -321
H22 -0.3307 0.2625 0.0425 1025 83 103